# Tautomers (calculated, isolated molecules, 298.15 K, machine-learned potential, ±2 kJ/mol)

tautomer A	tautomer B	ΔH (A to B) (kJ/mol)	ΔG (A to B) (kJ/mol)	B at equilibrium (%)
CC(=O)Nc1cc(C)ccn1	CC(O)=Nc1cc(C)ccn1	25.0	29.1	<1
CC(=O)Nc1cc(C)ccn1	C=C(O)Nc1cc(C)ccn1	88.6	92.8	<1
CC(=O)Nc1cc(C)ccn1	C=C(O)N=c1cc(C)cc[nH]1	143.4	148.5	<1
CC(=O)Nc1cc(C)ccn1	C=C1C=CNC(NC(=C)O)=C1	209.1	212.5	<1
CC(C)CNC(=O)CC#N	CC(C)CNC(O)=CC#N	63.4	63.9	<1
CC(C)CNC(=O)CC#N	CC(C)CN=C(O)CC#N	70.1	70.5	<1